Computed bonds broken and formed (isolated molecules, 298.15 K, bond dissociation enthalpies in kJ/mol, ±2 kJ/mol):

methoxycarbonylcyclohexane (COC(=O)C1CCCCC1) + hydrogen chloride (Cl) → chloromethane (CCl) + carboxycyclohexane (O=C(O)C1CCCCC1); broken C-O in methoxycarbonylcyclohexane (COC(=O)C1CCCCC1) 364.3, Cl-H in hydrogen chloride (Cl) 431.1; formed C-Cl in chloromethane (CCl) 349.7, O-H in carboxycyclohexane (O=C(O)C1CCCCC1) 456.2; ΔH 795.4 - 805.9 = -10.5 kJ/mol

COC1CCC(O)CC1 + hydrogen peroxide (OO) → water (O) + COC1(O)CCC(O)CC1; broken H-C in COC1CCC(O)CC1 398.2, O-O in hydrogen peroxide (OO) 209.5; formed H-O in water (O) 496.4, C-O in COC1(O)CCC(O)CC1 420.9; ΔH 607.7 - 917.3 = -309.6 kJ/mol